# Acidities (calculated, gas phase, 298.15 K, ±2 kJ/mol)

## CC(CO)S(C)=O

ion formed: atom, deprotonation enthalpy (kJ/mol)
CC(C[O-])S(C)=O: O, 1515
[CH2-]S(=O)C(C)CO: C, 1534
C[C-](CO)S(C)=O: C, 1554

## C=CCC(=O)C=C

C=C[CH-]C(=O)C=C: C, 1468

## CC(C)(C)C1CC(=O)N(C#N)C1

CC(C)(C)C1[CH-]C(=O)N(C#N)C1: C, 1475

## NC(=O)CC(=O)N=CC(=O)O

NC(=O)CC(=O)N=CC(=O)[O-]: O, 1316
NC(=O)[CH-]C(=O)N=CC(=O)O: C, 1344

## C#CC=CC=C

[C-]#CC=CC=C: C, 1550

## CC#CC=COP(=O)(O)O

CC#CC=COP(=O)([O-])O: O, 1340

## CCc1cccc(CCS(C)(=O)=O)c1

CCc1cccc(C[CH-]S(C)(=O)=O)c1: C, 1531
[CH2-]S(=O)(=O)CCc1cccc(CC)c1: C, 1531

## CC(=O)C1CCCCC1N(C)C

CC(=O)[C-]1CCCCC1N(C)C: C, 1527
[CH2-]C(=O)C1CCCCC1N(C)C: C, 1536

## CC(=O)OCC(C)(C)CO

[CH2-]C(=O)OCC(C)(C)CO: C, 1554
CC(=O)OCC(C)(C)C[O-]: O, 1555

## N#CCC(O)CC(=O)OO

N#CCC(O)[CH-]C(=O)OO: C, 1433
N#CCC(O)CC(=O)O[O-]: O, 1447
N#C[CH-]C(O)CC(=O)OO: C, 1487